Acidities (computed, isolated molecules, 298.15 K, machine-learned potential, ±0.4 kcal/mol)

CC(C)(Cl)CCO:

ion formed: atom, deprotonation enthalpy (kcal/mol)
- CC(C)(Cl)CC[O-]: O, 366.4

CC(C)(Cl)CN:

- CC(C)(Cl)C[NH-]: N, 386.2

CC(C)(Cl)CS:

- CC(C)(Cl)C[S-]: S, 344.9

CC(C)(Cl)CS(C)(=O)=O:

- [CH2-]S(=O)(=O)CC(C)(C)Cl: C, 359.1

CC(C)(F)CC(=O)O:

- CC(C)(F)CC(=O)[O-]: O, 339.0
- CC(C)(F)[CH-]C(=O)O: C, 362.3

CC(C)(F)CC(N)=O:

- CC(C)(F)CC([NH-])=O: N, 356.3
- CC(C)(F)[CH-]C(N)=O: C, 369.2